# Computed heats of reaction (gas phase, 298.15 K, from a machine-learned potential, ±0.6 kcal/mol)

reaction: heat of reaction (kcal/mol), ΔG (kcal/mol)
CSC(C)CC(F)(F)F + C = CC(F)(F)F + CSC(C)C: 0.2, -1.5
CSC(C)CC(F)(F)F + ClCl = CSC(C)C(Cl)C(F)(F)F + Cl: -23.0, -21.9